**Acidities, calculated (gas phase, 298.15 K, ±0.5 kcal/mol)**

**CC(=O)NC1CO1 (acetamidooxirane)**

ion formed: atom, deprotonation enthalpy (kcal/mol)
CC(=O)[N-]C1CO1: N, 351.8
[CH2-]C(=O)NC1CO1: C, 369.5

**CC(C)c1nnc(S)s1**

CC(C)c1nnc([S-])s1: S, 326.4

**SC1CCC(S)CC1**

[S-]C1CCC(S)CC1: S, 348.1

**O=C(O)C1COC(O)C1**

O=C([O-])C1COC(O)C1: O, 329.6
O=C(O)[C-]1COC(O)C1: C, 359.4

**CC1CCC(CN)C1**

CC1CCC(C[NH-])C1: N, 394.1

**CC(N)C(=O)NCC=O**

CC(N)C(=O)[N-]CC=O: N, 348.7
CC(N)C(=O)N[CH-]C=O: C, 349.3
C[C-](N)C(=O)NCC=O: C, 369.9

**O=C1CC1C(F)F**

O=C1[CH-]C1C(F)F: C, 351.8
O=C1C[C-]1C(F)F: C, 353.4

**NCc1cnnc(O)c1**

NCc1cnnc([O-])c1: O, 341.4
[NH-]Cc1cnnc(O)c1: N, 378.6